**Isomers of C4H7ClO (computed, gas phase, 298.15 K, machine-learned potential, ±0.3 kcal/mol)**

isomer: ΔH relative to the lowest isomer listed (kcal/mol)
- C/C(=C\O)CCl: 0.0
- C/C(Cl)=C/CO: 3.4